**Enthalpies of isomers (computed, isolated molecules, 298.15 K, from a machine-learned potential, ±1.7 kJ/mol)**

C10H11FO

{"isomer": "CC(=O)C[C@@H](F)c1ccccc1", "delta_h_relative_to_the_lowest_isomer_listed_kj_per_mol": 0.0}
{"isomer": "OC[C@@H]1CCc2cccc(F)c21", "delta_h_relative_to_the_lowest_isomer_listed_kj_per_mol": 1.5}
{"isomer": "F[C@@H]1CO[C@@H](c2ccccc2)C1", "delta_h_relative_to_the_lowest_isomer_listed_kj_per_mol": 37.0}
{"isomer": "Fc1ccc([C@@H]2CCCO2)cc1", "delta_h_relative_to_the_lowest_isomer_listed_kj_per_mol": 42.0}
{"isomer": "O[C@@H](F)/C=C/Cc1ccccc1", "delta_h_relative_to_the_lowest_isomer_listed_kj_per_mol": 44.6}
{"isomer": "OCC/C=C/c1cccc(F)c1", "delta_h_relative_to_the_lowest_isomer_listed_kj_per_mol": 64.8}
{"isomer": "OCC/C=C/c1ccc(F)cc1", "delta_h_relative_to_the_lowest_isomer_listed_kj_per_mol": 66.2}
{"isomer": "C/C=C/[C@@H](O)c1ccc(F)cc1", "delta_h_relative_to_the_lowest_isomer_listed_kj_per_mol": 67.7}
{"isomer": "O[C@@H](/C=C/CF)c1ccccc1", "delta_h_relative_to_the_lowest_isomer_listed_kj_per_mol": 84.2}
{"isomer": "OC[C@@H]1C[C@H]1c1ccc(F)cc1", "delta_h_relative_to_the_lowest_isomer_listed_kj_per_mol": 100.9}
{"isomer": "C/C=C/OCc1ccc(F)cc1", "delta_h_relative_to_the_lowest_isomer_listed_kj_per_mol": 102.7}
{"isomer": "C=CCOCc1ccc(F)cc1", "delta_h_relative_to_the_lowest_isomer_listed_kj_per_mol": 122.3}

C12H19N3O2S

{"isomer": "CCO[C@@H]1N[C@@H](C(=O)Nc2nccs2)CC[C@@H]1C", "delta_h_relative_to_the_lowest_isomer_listed_kj_per_mol": 0.0}
{"isomer": "CCO[C@@H]1N[C@@H](C(=O)Nc2nccs2)CC[C@H]1C", "delta_h_relative_to_the_lowest_isomer_listed_kj_per_mol": 3.9}
{"isomer": "CCO[C@@H]1N[C@H](C(=O)Nc2nccs2)CC[C@H]1C", "delta_h_relative_to_the_lowest_isomer_listed_kj_per_mol": 5.9}
{"isomer": "CCO[C@@H]1N[C@H](C(=O)Nc2nccs2)CC[C@@H]1C", "delta_h_relative_to_the_lowest_isomer_listed_kj_per_mol": 9.4}